## Conformers, computed (isolated molecules, atoms numbered as in the SMILES, hydrogens last, ±0.4 kJ/mol)

### CC(=O)N[C@@]12CCCC[C@H]1[C@H](B(O)O)CCN2

conformer	shape	ΔE (kJ/mol)
1	C1-C2-N4-C5 0°; C2-N4-C5-C6 62°; C10-C11-B12-O13 -45°; C11-B12-O13-H32 -177°; C11-B12-O14-H33 -3°; N4 on C5 axial; N17 on C5 equatorial; C11 on C10 equatorial; N4 on C5 axial; C6 on C5 equatorial; C9 on C10 equatorial; B12 on C11 equatorial	0.00
2	C1-C2-N4-C5 2°; C2-N4-C5-C6 74°; C10-C11-B12-O13 -37°; C11-B12-O13-H32 -176°; C11-B12-O14-H33 176°; N4 on C5 axial; N17 on C5 equatorial; C11 on C10 equatorial; N4 on C5 axial; C6 on C5 equatorial; C9 on C10 equatorial; B12 on C11 equatorial	12.46
3	C1-C2-N4-C5 180°; C2-N4-C5-C6 70°; C10-C11-B12-O13 160°; C11-B12-O13-H32 176°; C11-B12-O14-H33 -178°; hydrogen bond N17-H···O3 2.16 Å	15.92
4	C1-C2-N4-C5 165°; C2-N4-C5-C6 62°; C10-C11-B12-O13 149°; C11-B12-O13-H32 176°; C11-B12-O14-H33 -176°	28.33
5	C1-C2-N4-C5 168°; C2-N4-C5-C6 60°; C10-C11-B12-O13 152°; C11-B12-O13-H32 176°; C11-B12-O14-H33 -177°	28.43

### C#C[C@@H]1C[C@@H](S(N)(=O)=O)C[C@@H](OC)N1

conformer	shape	ΔE (kJ/mol)
1	C4-C5-S6-N7 -176°; C5-S6-N7-H20 -117°; C10-C11-O12-C13 -167°; C2 on C3 axial; S6 on C5 equatorial; O12 on C11 equatorial	0.00
2	C4-C5-S6-N7 -62°; C5-S6-N7-H20 120°; C10-C11-O12-C13 55°; C2 on C3 axial; S6 on C5 equatorial; O12 on C11 equatorial	0.61
3	C4-C5-S6-N7 -62°; C5-S6-N7-H20 120°; C10-C11-O12-C13 -166°; C2 on C3 axial; S6 on C5 equatorial; O12 on C11 equatorial	0.75
4	C4-C5-S6-N7 63°; C5-S6-N7-H20 115°; C10-C11-O12-C13 -80°; C2 on C3 axial; S6 on C5 equatorial; O12 on C11 equatorial	1.14
5	C4-C5-S6-N7 -175°; C5-S6-N7-H20 115°; C10-C11-O12-C13 -81°; C2 on C3 axial; S6 on C5 equatorial; O12 on C11 equatorial	3.06